Bond lengths and angles, calculated (gas phase, atoms numbered as in the SMILES, hydrogens last)

Nc1ccc(C[C@H](C(=O)O)c2ccco2)cc1

bond: length (Å)
N1-C2: 1.398
C2:C3: 1.395
C3:C4: 1.389
C4:C5: 1.394
C5-C6: 1.503
C6-C7: 1.540
C7-C8: 1.512
C8=O9: 1.204
C8-O10: 1.344
C7-C11: 1.493
C11:C12: 1.357
C12:C13: 1.433
C13:C14: 1.353
C14:O15: 1.362
C5:C16: 1.395
C16:C17: 1.388
C17:C2: 1.396
O15:C11: 1.363
N1-H18: 1.006
N1-H19: 1.006
C3-H20: 1.083
C4-H21: 1.082
C6-H22: 1.090
C6-H23: 1.090
C7-H24: 1.090
O10-H25: 0.966
C12-H26: 1.076
C13-H27: 1.075
C14-H28: 1.074
C16-H29: 1.083
C17-H30: 1.083

angle: value (degrees)
N1-C2-C3: 120.7
N1-C2-C17: 120.6
C3-C2-C17: 118.6
C2-C3-C4: 120.6
C3-C4-C5: 121.2
C4-C5-C6: 121.3
C4-C5-C16: 117.9
C6-C5-C16: 120.8
C5-C6-C7: 112.5
C6-C7-C8: 110.3
C6-C7-C11: 111.5
C8-C7-C11: 108.5
C7-C8-O9: 124.8
C7-C8-O10: 112.3

Nc1ccc(C[C@H](S)C(=O)O)cc1

bond: length (Å)
N1-C2: 1.397
C2:C3: 1.395
C3:C4: 1.389
C4:C5: 1.394
C5-C6: 1.505
C6-C7: 1.528
C7-S8: 1.819
C7-C9: 1.510
C9=O10: 1.204
C9-O11: 1.342
C5:C12: 1.395
C12:C13: 1.388
C13:C2: 1.396
N1-H14: 1.006
N1-H15: 1.006
C3-H16: 1.083
C4-H17: 1.082
C6-H18: 1.090
C6-H19: 1.090
C7-H20: 1.089
S8-H21: 1.339
O11-H22: 0.966
C12-H23: 1.084
C13-H24: 1.083

angle: value (degrees)
N1-C2-C3: 120.7
N1-C2-C13: 120.6
C3-C2-C13: 118.6
C2-C3-C4: 120.6
C3-C4-C5: 121.2
C4-C5-C6: 121.3
C4-C5-C12: 117.9
C6-C5-C12: 120.7
C5-C6-C7: 111.7
C6-C7-S8: 113.0
C6-C7-C9: 111.2
S8-C7-C9: 107.8
C7-C9-O10: 124.4
C7-C9-O11: 112.4

O=C(O)[C@H](Br)C[C@H]1CO1

bond: length (Å)
O1=C2: 1.202
C2-O3: 1.341
C2-C4: 1.510
C4-Br5: 1.951
C4-C6: 1.515
C6-C7: 1.503
C7-C8: 1.460
C8-O9: 1.430
O9-C7: 1.433
O3-H10: 0.966
C4-H11: 1.086
C6-H12: 1.089
C6-H13: 1.089
C7-H14: 1.084
C8-H15: 1.083
C8-H16: 1.082

angle: value (degrees)
O1-C2-O3: 123.7
O1-C2-C4: 124.5
O3-C2-C4: 111.8
C2-C4-Br5: 106.3
C2-C4-C6: 112.7
Br5-C4-C6: 110.2
C4-C6-C7: 110.4
C6-C7-C8: 121.1
C6-C7-O9: 114.8
C8-C7-O9: 59.2
C7-C8-O9: 59.5
C8-O9-C7: 61.3